**Calculated conformers (isolated molecules, atoms numbered as in the SMILES, hydrogens last, machine-learned potential, ±0.1 kcal/mol)**

CC(=O)/C=C(\O)COC(F)(F)F:

conformer	shape	energy above the lowest (kcal/mol)
1	C1-C2-C4-C5 180°; C4-C5-O6-H17 0°; C4-C5-C7-O8 -1°; C5-C7-O8-C9 -179°; C7-O8-C9-F10 -179°; hydrogen bond O6-H···O3 1.65 Å	0.00
2	C1-C2-C4-C5 -180°; C4-C5-O6-H17 0°; C4-C5-C7-O8 0°; C5-C7-O8-C9 108°; C7-O8-C9-F10 -177°; hydrogen bond O6-H···O3 1.65 Å	0.42
3	C1-C2-C4-C5 -179°; C4-C5-O6-H17 -1°; C4-C5-C7-O8 116°; C5-C7-O8-C9 174°; C7-O8-C9-F10 59°; hydrogen bond O6-H···O3 1.67 Å	1.92
4	C1-C2-C4-C5 -179°; C4-C5-O6-H17 -1°; C4-C5-C7-O8 128°; C5-C7-O8-C9 -86°; C7-O8-C9-F10 -61°; hydrogen bond O6-H···O3 1.67 Å	2.18

CC(=O)/C=C(/O)C[S@@](C)=O:

conformer	shape	energy above the lowest (kcal/mol)
1	C1-C2-C4-C5 170°; C4-C5-O6-H15 -157°; C4-C5-C7-S8 124°; C5-C7-S8-C9 -59°; hydrogen bond O6-H···O10 1.78 Å	0.00
2	C1-C2-C4-C5 -178°; C4-C5-O6-H15 164°; C4-C5-C7-S8 -127°; C5-C7-S8-C9 -170°; hydrogen bond O6-H···O10 1.82 Å	2.06
3	C1-C2-C4-C5 -177°; C4-C5-O6-H15 2°; C4-C5-C7-S8 -74°; C5-C7-S8-C9 155°	6.99

CC(=O)/C=C(\O)C[S@@](C)=O:

conformer	shape	energy above the lowest (kcal/mol)
1	C1-C2-C4-C5 -178°; C4-C5-O6-H15 -1°; C4-C5-C7-S8 -74°; C5-C7-S8-C9 -50°; hydrogen bond O6-H···O3 1.64 Å	0.00
2	C1-C2-C4-C5 180°; C4-C5-O6-H15 0°; C4-C5-C7-S8 91°; C5-C7-S8-C9 74°; hydrogen bond O6-H···O3 1.63 Å	0.94
3	C1-C2-C4-C5 178°; C4-C5-O6-H15 0°; C4-C5-C7-S8 81°; C5-C7-S8-C9 177°; hydrogen bond O6-H···O3 1.65 Å	1.20
4	C1-C2-C4-C5 179°; C4-C5-O6-H15 0°; C4-C5-C7-S8 -120°; C5-C7-S8-C9 56°; hydrogen bond O6-H···O3 1.65 Å	1.36

CC(=O)/C=C(/O)Cc1ccccc1:

conformer	shape	energy above the lowest (kcal/mol)
1	C1-C2-C4-C5 174°; C4-C5-O6-H18 -3°; C4-C5-C7-C8 99°; C5-C7-C8-C9 -95°	0.00
2	C1-C2-C4-C5 -175°; C4-C5-O6-H18 -169°; C4-C5-C7-C8 141°; C5-C7-C8-C9 101°	0.05
3	C1-C2-C4-C5 -176°; C4-C5-O6-H18 -169°; C4-C5-C7-C8 137°; C5-C7-C8-C9 102°	0.05
4	C1-C2-C4-C5 -174°; C4-C5-O6-H18 -171°; C4-C5-C7-C8 146°; C5-C7-C8-C9 100°	0.06
5	C1-C2-C4-C5 180°; C4-C5-O6-H18 179°; C4-C5-C7-C8 -176°; C5-C7-C8-C9 -83°	0.22